Computed reaction enthalpies from bond strengths (isolated molecules, 298.15 K, bond dissociation enthalpies in kJ/mol, from a machine-learned potential, ±2 kJ/mol):

O=[N+]([O-])CC(F)F + chlorine (ClCl) -> FC(F)Cl + O=[N+]([O-])CCl: ΔH -60.5 kJ/mol
  broken: C-C in O=[N+]([O-])CC(F)F 381.3, Cl-Cl in chlorine (ClCl) 242.0
  formed: C-Cl in FC(F)Cl 360.9, C-Cl in O=[N+]([O-])CCl 322.9

CC(=O)NC(Nc1ccc([N+](=O)[O-])cc1)C(=O)O + hydrogen sulfide (S) -> CC(=O)NS + O=C(O)CNc1ccc([N+](=O)[O-])cc1: ΔH 74.8 kJ/mol
  broken: N-C in CC(=O)NC(Nc1ccc([N+](=O)[O-])cc1)C(=O)O 333.2, S-H in hydrogen sulfide (S) 380.5
  formed: N-S in CC(=O)NS 303.6, C-H in O=C(O)CNc1ccc([N+](=O)[O-])cc1 335.3